# Calculated reaction thermochemistry (isolated molecules, 298.15 K, ±0.7 kcal/mol)

reaction: ΔH (kcal/mol), Gibbs energy of reaction (kcal/mol)
CC1CCCc2ncncc21 + O[N+](=O)[O-] (nitric acid) = CC1CCCc2ncnc([N+](=O)[O-])c21 + O (water): -26.6, -25.2
CC1CCCc2ncncc21 + O[N+](=O)[O-] (nitric acid) = CC1CCCc2nc([N+](=O)[O-])ncc21 + O (water): -25.7, -24.4
CC1CCCc2ncncc21 + ClCl (chlorine) = CC1c2cncnc2CCC1Cl + Cl (hydrogen chloride): -31.4, -30.6
CC1CCCc2ncncc21 + ClCl (chlorine) = CC1CCCc2ncnc(Cl)c21 + Cl (hydrogen chloride): -31.7, -30.8
O=C(O)C1CC(CO)CO1 + ClCl (chlorine) = O=C(O)C1CC(C(O)Cl)CO1 + Cl (hydrogen chloride): -33.8, -32.6
O=C(O)C1CC(CO)CO1 + CN (methylamine) = CNC(=O)C1CC(CO)CO1 + O (water): -9.5, -8.9
O=C(O)C1CC(CO)CO1 = OCC1CCOC1 + O=C=O (carbon dioxide): -5.7, -16.0
O=C(O)C1CC(CO)CO1 + C (methane) = CC1COC(C(=O)O)C1 + CO (methanol): 5.2, 3.3
Cc1ccc(CC(N)C#N)cc1 + ClCl (chlorine) = Cc1ccc(CC(N)(Cl)C#N)cc1 + Cl (hydrogen chloride): -29.4, -28.5
Cc1ccc(CC(N)C#N)cc1 + C (methane) = CC#N (acetonitrile) + Cc1ccc(CCN)cc1: 3.1, 1.5
Cc1ccc(CC(N)C#N)cc1 + O (water) = Cc1ccc(CC(N)C(N)=O)cc1: -20.8, -9.1
Cc1ccc(CC(N)C#N)cc1 + O[N+](=O)[O-] (nitric acid) = Cc1ccc(CC(N)C#N)c([N+](=O)[O-])c1 + O (water): -27.7, -26.1
C=CCC=Cc1cccc(N)c1 + C=CC=C (1,3-butadiene) = C=CCC1CC=CCC1c1cccc(N)c1: -37.7, -22.4
C=CCC=Cc1cccc(N)c1 + ClCl (chlorine) = C=CCC=Cc1cccc(N)c1Cl + Cl (hydrogen chloride): -30.0, -29.0
C=CCC=Cc1cccc(N)c1 + ClCl (chlorine) = C=CC(Cl)C=Cc1cccc(N)c1 + Cl (hydrogen chloride): -29.8, -29.0
C=CCC=Cc1cccc(N)c1 + C=CC=C (1,3-butadiene) = Nc1cccc(C=CCC2CC=CCC2)c1: -40.2, -24.8
COc1c[nH]c2ccccc12 + O[N+](=O)[O-] (nitric acid) = COc1c([N+](=O)[O-])[nH]c2ccccc12 + O (water): -27.7, -26.2
COc1c[nH]c2ccccc12 + ClCl (chlorine) = ClCOc1c[nH]c2ccccc12 + Cl (hydrogen chloride): -30.7, -29.7
COc1c[nH]c2ccccc12 + ClCl (chlorine) = COc1c[nH]c2c(Cl)cccc12 + Cl (hydrogen chloride): -30.6, -30.0
COc1c[nH]c2ccccc12 + ClCl (chlorine) = COc1c[nH]c2cc(Cl)ccc12 + Cl (hydrogen chloride): -29.6, -29.1
CSCC(=O)CN(C)C + ClCl (chlorine) = CSCC(=O)C(Cl)N(C)C + Cl (hydrogen chloride): -32.6, -32.0
CSCC(=O)CN(C)C + [H][H] (hydrogen) = CSCC(O)CN(C)C: -16.3, -7.1
CSCC(=O)CN(C)C + O (water) = CSCC(O)(O)CN(C)C: -9.4, 3.0
CSCC(=O)CN(C)C + C#N (hydrogen cyanide) = CSCC(O)(C#N)CN(C)C: -11.1, 0.7
C=CNC(C=C)CC(=O)O + C=CC=C (1,3-butadiene) = C=CNC(CC(=O)O)C1CC=CCC1: -40.7, -25.7
C=CNC(C=C)CC(=O)O + CO (methanol) = C=CNC(C=C)CC(=O)OC + O (water): -5.3, -4.2
C=CNC(C=C)CC(=O)O + ClCl (chlorine) = C=CNC(Cl)(C=C)CC(=O)O + Cl (hydrogen chloride): -32.8, -32.3
C=CNC(C=C)CC(=O)O + CN (methylamine) = C=CNC(C=C)CC(=O)NC + O (water): -6.2, -6.1
CC(=O)OOCc1ccc(Cl)cc1 + ClCl (chlorine) = CC(=O)OOCc1ccc(Cl)cc1Cl + Cl (hydrogen chloride): -28.2, -27.3
CC(=O)OOCc1ccc(Cl)cc1 + [H][H] (hydrogen) = CC(=O)O (acetic acid) + OCc1ccc(Cl)cc1: -72.9, -77.3
CC(=O)OOCc1ccc(Cl)cc1 + ClCl (chlorine) = CC(=O)OOCc1ccc(Cl)c(Cl)c1 + Cl (hydrogen chloride): -27.2, -26.4
CC(=O)OOCc1ccc(Cl)cc1 + ClCl (chlorine) = CC(=O)OOC(Cl)c1ccc(Cl)cc1 + Cl (hydrogen chloride): -30.2, -29.5
OCCc1ccc2cnnc(C(F)(F)F)c2n1 = C=Cc1ccc2cnnc(C(F)(F)F)c2n1 + O (water): 9.5, -2.1
OCCc1ccc2cnnc(C(F)(F)F)c2n1 + O[N+](=O)[O-] (nitric acid) = O=[N+]([O-])c1cc2cnnc(C(F)(F)F)c2nc1CCO + O (water): -22.2, -20.5
OCCc1ccc2cnnc(C(F)(F)F)c2n1 = O=CCc1ccc2cnnc(C(F)(F)F)c2n1 + [H][H] (hydrogen): 20.9, 11.5
OCCc1ccc2cnnc(C(F)(F)F)c2n1 + C (methane) = CCO (ethanol) + Cc1ccc2cnnc(C(F)(F)F)c2n1: 5.2, 1.7
CC(=O)C1CCN(C2CC2)C(=O)C1 + ClCl (chlorine) = CC(=O)C1CCN(C2CC2Cl)C(=O)C1 + Cl (hydrogen chloride): -27.7, -27.3
CC(=O)C1CCN(C2CC2)C(=O)C1 + NO (hydroxylamine) = CC(=NO)C1CCN(C2CC2)C(=O)C1 + O (water): -11.1, -9.3
CC(=O)C1CCN(C2CC2)C(=O)C1 + CO (methanol) = COC(C)(O)C1CCN(C2CC2)C(=O)C1: -6.9, 7.0
CC(=O)C1CCN(C2CC2)C(=O)C1 + ClCl (chlorine) = CC(=O)C1CC(=O)N(C2CC2)C(Cl)C1 + Cl (hydrogen chloride): -33.9, -33.1
O=C1C(O)CCC1C1CO1 + CO (methanol) = COC1(O)C(O)CCC1C1CO1: -10.5, 3.0
O=C1C(O)CCC1C1CO1 + ClCl (chlorine) = O=C1C(O)C(Cl)CC1C1CO1 + Cl (hydrogen chloride): -28.8, -28.3
O=C1C(O)CCC1C1CO1 + ClCl (chlorine) = O=C1C(O)CCC1(Cl)C1CO1 + Cl (hydrogen chloride): -28.4, -27.6
O=C1C(O)CCC1C1CO1 + [H][H] (hydrogen) = OC1CCC(C2CO2)C1O: -16.2, -7.4
COC(=O)N1CCC(O)CC1=O = COC(=O)N1CC=CCC1=O + O (water): 10.5, -1.4
COC(=O)N1CCC(O)CC1=O + ClCl (chlorine) = COC(=O)N1CC(Cl)C(O)CC1=O + Cl (hydrogen chloride): -30.3, -29.6
COC(=O)N1CCC(O)CC1=O = COC(=O)N1CCC=CC1=O + O (water): 7.6, -3.7
COC(=O)N1CCC(O)CC1=O + O (water) = CO (methanol) + O=C(O)N1CCC(O)CC1=O: -3.2, -3.6